Reaction thermochemistry (calculated, isolated molecules, 298.15 K, ±0.02 to 0.06 eV)

reaction,type,reaction enthalpy (eV)
C#CC1CC(Br)(C=C)N(C(=O)O)S1 + ammonia (N) = C#CC1CC(N)(C=C)N(C(=O)O)S1 + hydrogen bromide (Br),exchange of bromine for amino,-0.102
C#CC1CC(Br)(C=C)N(C(=O)O)S1 + hydrogen chloride (Cl) = C#CC1CC(Cl)(C=C)N(C(=O)O)S1 + hydrogen bromide (Br),exchange of bromine for chlorine,0.098
C#CC1CC(Br)(C=C)N(C(=O)O)S1 + hydrogen bromide (Br) = C#CC1CC(Br)(CCBr)N(C(=O)O)S1,addition of hydrogen bromide to the C=C bond,-0.777
C#CC1CC(Br)(C=C)N(C(=O)O)S1 + bromine (BrBr) = C#CC1CC(Br)(C(Br)CBr)N(C(=O)O)S1,addition of bromine to the C=C bond,-1.130
C#CC1CC(Br)(C=C)N(C(=O)O)S1 + methylamine (CN) = C#CC1CC(Br)(C=C)N(C(=O)NC)S1 + water (O),condensation of the acid with methylamine,-0.332
C#CC1CC(Br)(C=C)N(C(=O)O)S1 + water (O) = C#CC1CC(Br)(C(C)O)N(C(=O)O)S1,addition of water to the C=C bond,-0.681
C#CC1CC(Br)(C=C)N(C(=O)O)S1 + methane (C) = C#CC1CC(C)(Br)N(C(=O)O)S1 + ethylene (C=C),exchange of groups with methane,0.091
C#CC1CC(Br)(C=C)N(C(=O)O)S1 + water (O) = C#CC1CC(Br)(CCO)N(C(=O)O)S1,addition of water to the C=C bond,-0.464
C#CC1CC(C(C)C)CCCC1COc1ccc2c(c1)CNCN2 + hydrogen ([H][H]) = C=CC1CC(C(C)C)CCCC1COc1ccc2c(c1)CNCN2,hydrogenation of the C#C bond to C=C,-1.620
C#CC1CC(C(C)C)CCCC1COc1ccc2c(c1)CNCN2 + chlorine (ClCl) = C#CC1CC(C(C)C)CCCC1COc1ccc2c(c1Cl)CNCN2 + hydrogen chloride (Cl),chlorination of the aromatic ring,-1.153
C#CC1CC(C(C)C)CCCC1COc1ccc2c(c1)CNCN2 + methane (C) = acetylene (C#C) + CC(C)C1CCCC(COc2ccc3c(c2)CNCN3)C(C)C1,exchange of groups with methane,0.401
C#CC1CC(C(C)C)CCCC1COc1ccc2c(c1)CNCN2 + nitric acid (O[N+](=O)[O-]) = C#CC1CC(C(C)C)CCCC1COc1cc2c(cc1[N+](=O)[O-])NCNC2 + water (O),nitration of the aromatic ring with nitric acid,-1.112
C#CC1CC(C(C)C)CCCC1COc1ccc2c(c1)CNCN2 + chlorine (ClCl) = C#CC1CC(C(C)C)CCCC1COc1cc2c(cc1Cl)NCNC2 + hydrogen chloride (Cl),chlorination of the aromatic ring,-1.236
C#CC1CC(C(C)C)CCCC1COc1ccc2c(c1)CNCN2 + chlorine (ClCl) = C#CC1CC(C(C)C)CCCC1COc1ccc2c(c1)CNC(Cl)N2 + hydrogen chloride (Cl),chlorination of a saturated carbon,-1.448
C#CC1CC(C(C)C)CCCC1COc1ccc2c(c1)CNCN2 + methane (C) = C#CC1CC(CC)CCCC1COc1ccc2c(c1)CNCN2 + ethane (CC),exchange of groups with methane,0.175
C#CC1CC(C(C)C)CCCC1COc1ccc2c(c1)CNCN2 + chlorine (ClCl) = C#CC1CC(C(C)C)C(Cl)CCC1COc1ccc2c(c1)CNCN2 + hydrogen chloride (Cl),chlorination of a saturated carbon,-1.358
C#CC1CC(OC)CS1 + chlorine (ClCl) = C#CC1SCC(OC)C1Cl + hydrogen chloride (Cl),chlorination of a saturated carbon,-1.216
C#CC1CC(OC)CS1 + hydrogen ([H][H]) = C=CC1CC(OC)CS1,hydrogenation of the C#C bond to C=C,-1.851
C#CC1CC(OC)CS1 + chlorine (ClCl) = C#CC1CC(OC)C(Cl)S1 + hydrogen chloride (Cl),chlorination of a saturated carbon,-1.269
C#CC1CC(OC)CS1 + hydrogen peroxide (OO) = C#CC1CC(OC)CS1=O + water (O),oxidation of the sulfur atom with hydrogen peroxide,-2.188
C#CC1CC(OC)CS1 + methane (C) = acetylene (C#C) + COC1CSC(C)C1,exchange of groups with methane,0.200
C#CC1CC(OCc2nnc[nH]2)C1Cl + hydrogen ([H][H]) = C#CCC(Cl)C(C)OCc1nnc[nH]1,opening of the four-membered ring with hydrogen,-1.375
C#CC1CC(OCc2nnc[nH]2)C1Cl + chlorine (ClCl) = C#CC1CC(OC(Cl)c2nnc[nH]2)C1Cl + hydrogen chloride (Cl),chlorination of a saturated carbon,-1.313
C#CC1CC(OCc2nnc[nH]2)C1Cl + water (O) = C#CC1CC(OCc2nnc[nH]2)C1O + hydrogen chloride (Cl),exchange of chlorine for hydroxyl,0.050
C#CC1CC(OCc2nnc[nH]2)C1Cl = C#CC1C=C(OCc2nnc[nH]2)C1 + hydrogen chloride (Cl),loss of hydrogen chloride,0.684
C#CC1CC(OCc2nnc[nH]2)C1Cl + hydrogen ([H][H]) = C#CC(CCl)CCOCc1nnc[nH]1,opening of the four-membered ring with hydrogen,-1.278
C#CC1CC(OCc2nnc[nH]2)C1Cl = C#CC1=CC(OCc2nnc[nH]2)C1 + hydrogen chloride (Cl),loss of hydrogen chloride,0.770
C#CC1CC(OCc2nnc[nH]2)C1Cl + hydrogen ([H][H]) = C=CC1CC(OCc2nnc[nH]2)C1Cl,hydrogenation of the C#C bond to C=C,-1.787
C#CC1CC(OCc2nnc[nH]2)C1Cl + nitric acid (O[N+](=O)[O-]) = C#CC1CC(OCc2nnc([N+](=O)[O-])[nH]2)C1Cl + water (O),nitration of the aromatic ring with nitric acid,-0.960
C#CC1CC1(N)OCC + chlorine (ClCl) = C#CC1C(Cl)C1(N)OCC + hydrogen chloride (Cl),chlorination of a saturated carbon,-1.165
C#CC1CC1(N)OCC + chlorine (ClCl) = C#CC1(Cl)CC1(N)OCC + hydrogen chloride (Cl),chlorination of a saturated carbon,-1.065
C#CC1CC1(N)OCC + hydrogen ([H][H]) = C=CC1CC1(N)OCC,hydrogenation of the C#C bond to C=C,-1.780
C#CC1CC1(N)OCC + hydrogen ([H][H]) = C#CCCC(N)OCC,opening of the three-membered ring with hydrogen,-1.536
C#CC1CC1(N)OCC + hydrogen ([H][H]) = C#CC(C)C(N)OCC,opening of the three-membered ring with hydrogen,-1.555
C#CC1CC1(N)OCC + methane (C) = C#CC1CC1(N)OC + ethane (CC),exchange of groups with methane,0.263
C#CC1CC1(NO)B(O)O + methane (C) = acetylene (C#C) + CC1CC1(NO)B(O)O,exchange of groups with methane,0.282
C#CC1CC1(NO)B(O)O + hydrogen ([H][H]) = C#CC(C)C(NO)B(O)O,opening of the three-membered ring with hydrogen,-1.233
C#CC1CC1(NO)B(O)O + chlorine (ClCl) = C#CC1C(Cl)C1(NO)B(O)O + hydrogen chloride (Cl),chlorination of a saturated carbon,-1.110
C#CC1CC1(NO)B(O)O + hydrogen ([H][H]) = C#CCCC(NO)B(O)O,opening of the three-membered ring with hydrogen,-1.177
C#CC1CC1(NO)B(O)O + hydrogen ([H][H]) = C=CC1CC1(NO)B(O)O,hydrogenation of the C#C bond to C=C,-1.612
C#CC1CC1(NO)B(O)O + chlorine (ClCl) = C#CC1(Cl)CC1(NO)B(O)O + hydrogen chloride (Cl),chlorination of a saturated carbon,-1.002